**Calculated tautomeric equilibria (gas phase, 298.15 K, machine-learned potential, ±0.03 eV)**

tautomer A: tautomer B; ΔH (A to B) (eV); ΔG (A to B) (eV)
- C=C(O)Oc1cccc(C(=O)NCN(C)C)c1: CC(=O)Oc1cccc(C(=O)NCN(C)C)c1; -1.123; -1.133
- CC(=O)Oc1cccc(C(O)=NCN(C)C)c1: CC(=O)Oc1cccc(C(=O)NCN(C)C)c1; -0.383; -0.406
- C=C(O)Oc1cccc(C(O)=NCN(C)C)c1: CC(=O)Oc1cccc(C(=O)NCN(C)C)c1; -1.486; -1.533
- C=C(O)Oc1cccc(C(=O)NCN)c1: CC(=O)Oc1cccc(C(=O)NCN)c1; -1.131; -1.156
- C=C(O)Oc1cccc(C(O)=NCN)c1: CC(=O)Oc1cccc(C(=O)NCN)c1; -1.598; -1.651
- CC(=O)Oc1cccc(C(O)=NCN)c1: CC(=O)Oc1cccc(C(=O)NCN)c1; -0.487; -0.513
- C=C(O)Oc1cccc(C(O)=NCO)c1: CC(=O)Oc1cccc(C(=O)NCO)c1; -1.636; -1.664
- C=C(O)Oc1cccc(C(=O)NCO)c1: CC(=O)Oc1cccc(C(=O)NCO)c1; -1.092; -1.115
- CC(=O)Oc1cccc(C(O)=NCO)c1: CC(=O)Oc1cccc(C(=O)NCO)c1; -0.577; -0.583
- CC(=O)Oc1cccc(C(O)=NCS)c1: CC(=O)Oc1cccc(C(=O)NCS)c1; -0.567; -0.576
- C=C(O)Oc1cccc(C(O)=NCS)c1: CC(=O)Oc1cccc(C(=O)NCS)c1; -1.625; -1.655
- C=C(O)Oc1cccc(C(=O)NCS)c1: CC(=O)Oc1cccc(C(=O)NCS)c1; -1.088; -1.110
- C=C(O)Oc1cccc(C(=O)NC=[N+]([O-])O)c1: CC(=O)Oc1cccc(C(=O)NC[N+](=O)[O-])c1; -1.513; -1.522
- CC(=O)Oc1cccc(C(O)=NC[N+](=O)[O-])c1: CC(=O)Oc1cccc(C(=O)NC[N+](=O)[O-])c1; -0.570; -0.592
- CC(=O)Oc1cccc(C(=O)NC=[N+]([O-])O)c1: CC(=O)Oc1cccc(C(=O)NC[N+](=O)[O-])c1; -0.441; -0.431
- CC(=O)Oc1cccc(C(O)=NC=[N+]([O-])O)c1: CC(=O)Oc1cccc(C(=O)NC[N+](=O)[O-])c1; -0.712; -0.737
- C=C(O)c1cccc(C(O)=NCC#N)c1: CC(=O)c1cccc(C(=O)NCC#N)c1; -1.047; -1.091
- CC(=O)c1cccc(C(O)=NCC#N)c1: CC(=O)c1cccc(C(=O)NCC#N)c1; -0.554; -0.565
- C=C(O)c1cccc(C(=O)NCC#N)c1: CC(=O)c1cccc(C(=O)NCC#N)c1; -0.522; -0.538
- CC(=O)c1cccc(C(=O)NC=C(O)O)c1: CC(=O)c1cccc(C(=O)NCC(=O)O)c1; -0.858; -0.902
- C=C(O)c1cccc(C(O)=NCC(=O)O)c1: CC(=O)c1cccc(C(=O)NCC(=O)O)c1; -1.155; -1.211
- CC(=O)c1cccc(C(O)=NCC(=O)O)c1: CC(=O)c1cccc(C(=O)NCC(=O)O)c1; -0.587; -0.633
- C=C(O)c1cccc(C(O)=NC=C(O)O)c1: CC(=O)c1cccc(C(=O)NCC(=O)O)c1; -1.906; -1.944
- CC(=O)c1cccc(C(O)=NCC(C)C)c1: CC(=O)c1cccc(C(=O)NCC(C)C)c1; -0.580; -0.578
- C=C(O)c1cccc(C(=O)NCC(C)C)c1: CC(=O)c1cccc(C(=O)NCC(C)C)c1; -0.554; -0.577
- C=C(O)c1cccc(C(O)=NCC(C)C)c1: CC(=O)c1cccc(C(=O)NCC(C)C)c1; -1.130; -1.149
- C=C(O)c1cccc(C(O)=NCC(N)=O)c1: CC(=O)c1cccc(C(=O)NCC(N)=O)c1; -1.021; -1.055
- CC(=O)c1cccc(C(=O)NCC(=N)O)c1: CC(=O)c1cccc(C(=O)NCC(N)=O)c1; -0.501; -0.524
- C=C(O)c1cccc(C(O)=NCC(=N)O)c1: CC(=O)c1cccc(C(=O)NCC(N)=O)c1; -1.672; -1.687
- C=C(O)c1cccc(C(=O)NCC(=N)O)c1: CC(=O)c1cccc(C(=O)NCC(N)=O)c1; -1.100; -1.103
- C=C(O)c1cccc(C(O)=NCC2CC2)c1: CC(=O)c1cccc(C(=O)NCC2CC2)c1; -1.165; -1.187
- CC(=O)c1cccc(C(O)=NCC2CC2)c1: CC(=O)c1cccc(C(=O)NCC2CC2)c1; -0.624; -0.657
- C=C(O)c1cccc(C(=O)NCC2CC2)c1: CC(=O)c1cccc(C(=O)NCC2CC2)c1; -0.542; -0.559
- C=C(O)c1cccc(C(=O)NCCN)c1: CC(=O)c1cccc(C(=O)NCCN)c1; -0.556; -0.570
- C=C(O)c1cccc(C(O)=NCCN)c1: CC(=O)c1cccc(C(=O)NCCN)c1; -1.014; -1.070
- CC(=O)c1cccc(C(O)=NCCN)c1: CC(=O)c1cccc(C(=O)NCCN)c1; -0.439; -0.482
- CC(=O)c1cccc(C(O)=NCF)c1: CC(=O)c1cccc(C(=O)NCF)c1; -0.478; -0.489
- C=C(O)c1cccc(C(=O)NCF)c1: CC(=O)c1cccc(C(=O)NCF)c1; -0.522; -0.538
- C=C(O)c1cccc(C(O)=NCF)c1: CC(=O)c1cccc(C(=O)NCF)c1; -1.018; -1.046